**Tautomeric equilibria (computed, gas phase, 298.15 K, machine-learned potential, ±0.02 eV)**

| tautomer A | tautomer B | ΔH (A to B) (eV) | ΔG (A to B) (eV) | B at equilibrium (%) |
| --- | --- | --- | --- | --- |
| CC(C)(C)CC(C#N)C=CO | CC(C)(C)CC(C#N)CC=O | -0.388 | -0.404 | >99 |